# Enthalpies of isomers (calculated, gas phase, 298.15 K)

## C7H6BrClO (±0.5 kcal/mol)

| isomer | enthalpy above the lowest of these (kcal/mol) |
| --- | --- |
| OCc1ccc(Br)cc1Cl | 0.0 |
| Clc1cccc(OCBr)c1 | 4.7 |

## C6H7ClO3 (±0.2 kcal/mol)

| isomer | enthalpy above the lowest of these (kcal/mol) |
| --- | --- |
| C=C(CO/C=C\Cl)C(=O)O | 0.0 |
| C=C(CO/C=C/Cl)C(=O)O | 0.1 |